# Computed conformers (isolated molecules, atoms numbered as in the SMILES, hydrogens last, machine-learned potential, ±0.4 kJ/mol)

## COC(=O)[C@H]1C[C@H](C=O)OC1=O

conformer	shape	ΔE (kJ/mol)
1	C1-O2-C3-O4 -3°; O2-C3-C5-C6 157°; C6-C7-C8-O9 87°	0.0
2	C1-O2-C3-O4 -4°; O2-C3-C5-C6 153°; C6-C7-C8-O9 -94°	3.4
3	C1-O2-C3-O4 3°; O2-C3-C5-C6 -54°; C6-C7-C8-O9 35°	3.8
4	C1-O2-C3-O4 2°; O2-C3-C5-C6 -60°; C6-C7-C8-O9 86°	3.9
5	C1-O2-C3-O4 -3°; O2-C3-C5-C6 158°; C6-C7-C8-O9 -108°	7.6

## COC(=O)[C@H]1C[C@H](CN)C(=O)O1

conformer	shape	ΔE (kJ/mol)
1	C1-O2-C3-O4 1°; O2-C3-C5-C6 97°; C6-C7-C8-N9 -60°; C7-C8-N9-H22 -77°	0.0
2	C1-O2-C3-O4 1°; O2-C3-C5-C6 -91°; C6-C7-C8-N9 172°; C7-C8-N9-H22 -179°	5.1
3	C1-O2-C3-O4 1°; O2-C3-C5-C6 96°; C6-C7-C8-N9 177°; C7-C8-N9-H22 -65°	5.5
4	C1-O2-C3-O4 1°; O2-C3-C5-C6 87°; C6-C7-C8-N9 -57°; C7-C8-N9-H22 164°	8.4
5	C1-O2-C3-O4 1°; O2-C3-C5-C6 -88°; C6-C7-C8-N9 68°; C7-C8-N9-H22 -72°	9.3